Calculated reaction enthalpies from bond strengths (isolated molecules, 298.15 K, bond dissociation enthalpies in kcal/mol, from a machine-learned potential, ±0.7 kcal/mol):

CC(=O)Nc1cccc(C(=O)OCC(C)(C)C)c1 + water (O) → CC(C)(C)CO + CC(=O)Nc1cccc(C(=O)O)c1
Broken: C-O in CC(=O)Nc1cccc(C(=O)OCC(C)(C)C)c1 91.3, O-H in water (O) 118.6
Formed: C-O in CC(C)(C)CO 94.9, O-H in CC(=O)Nc1cccc(C(=O)O)c1 109.7
ΔH = 209.9 - 204.6 = 5.3 kcal/mol

CC(=O)Nc1cccc(C(=O)CC(C)(C)C)c1 + bromine (BrBr) → CC(=O)Nc1cccc(Br)c1 + CC(C)(C)CC(=O)Br
Broken: C-C in CC(=O)Nc1cccc(C(=O)CC(C)(C)C)c1 97.0, Br-Br in bromine (BrBr) 46.0
Formed: C-Br in CC(=O)Nc1cccc(Br)c1 81.9, C-Br in CC(C)(C)CC(=O)Br 69.4
ΔH = 143.0 - 151.3 = -8.3 kcal/mol